## Enthalpies of isomers, calculated (isolated molecules, 298.15 K)

### C5H9NO2Si (±0.4 kcal/mol)

| isomer | ΔH relative to the lowest isomer listed (kcal/mol) |
| --- | --- |
| CC#CN[C@@H]([SiH3])C(=O)O | 75.9 |
| O=C1N[C@@H]([C@H]2CO2)[C@@H]1[SiH3] | 75.3 |
| C#CC[C@@H](N[SiH3])C(=O)O | 57.0 |
| CC#CCO[SiH2]C(N)=O | 47.3 |
| C#C[SiH2]OCNC(C)=O | 39.3 |
| CC(=O)OC[SiH2]CC#N | 32.1 |
| CC(=O)C[SiH2]OCC#N | 21.6 |
| CC(=O)CO[SiH2]CC#N | 17.5 |
| CC(=O)CCO[SiH2]C#N | 14.2 |
| C[C@@H]1C(=O)NC(=O)[C@H]1[SiH3] | 14.2 |
| N[SiH2]OCc1ccco1 | 9.6 |
| CC(=O)O[SiH2]CCC#N | 0.0 |

### C11H13BFNO7 (±0.3 kcal/mol)

| isomer | ΔH relative to the lowest isomer listed (kcal/mol) |
| --- | --- |
| O=CO[C@@H](c1cc2c(o1)CCO2)N1OCC[C@]1(F)B(O)O | 5.6 |
| O=CO[C@@H](c1cc2c(o1)CCO2)N1OCC[C@@]1(F)B(O)O | 0.0 |

### C13H16ClNO3 (±0.8 kcal/mol)

| isomer | ΔH relative to the lowest isomer listed (kcal/mol) |
| --- | --- |
| O=C(O[C@@H]1C[C@H](Cl)CC[C@H]1NO)c1ccccc1 | 40.0 |
| CC(=O)NC[C@@H](C)OC(=O)Cc1ccc(Cl)cc1 | 0.0 |

### C8H16N2OS (±0.2 kcal/mol)

| isomer | ΔH relative to the lowest isomer listed (kcal/mol) |
| --- | --- |
| C[S@@](=O)C[C@@](N)(C#N)C(C)(C)C | 1.4 |
| C[S@@](=O)C[C@](N)(C#N)C(C)(C)C | 0.0 |